Computed conformers of CCO[C@H]1CO[C@H](NO)C1 (isolated molecules, atoms numbered as in the SMILES, hydrogens last, ±0.4 kJ/mol)

conformer	shape	ΔE (kJ/mol)
1	C1-C2-O3-C4 179°; C2-O3-C4-C5 76°; O6-C7-N8-O9 -64°; C7-N8-O9-H21 -128°	0.0
2	C1-C2-O3-C4 -177°; C2-O3-C4-C5 172°; O6-C7-N8-O9 -63°; C7-N8-O9-H21 -129°	1.9
3	C1-C2-O3-C4 177°; C2-O3-C4-C5 75°; O6-C7-N8-O9 -55°; C7-N8-O9-H21 51°; hydrogen bond O9-H···O6 2.20 Å	3.5
4	C1-C2-O3-C4 175°; C2-O3-C4-C5 -61°; O6-C7-N8-O9 -51°; C7-N8-O9-H21 52°; hydrogen bond O9-H···O6 2.20 Å	7.6
5	C1-C2-O3-C4 79°; C2-O3-C4-C5 77°; O6-C7-N8-O9 -63°; C7-N8-O9-H21 -129°	8.4